Isomers of C16H18, computed (gas phase, 298.15 K, machine-learned potential, ±1.1 kJ/mol)

{"isomer": "C#CC[C@@H]1C=CCC[C@H]1Cc1ccccc1", "enthalpy_above_the_lowest_of_these_kj_per_mol": 0.0}
{"isomer": "C#CC[C@@H]1C=CCC[C@@H]1Cc1ccccc1", "enthalpy_above_the_lowest_of_these_kj_per_mol": 1.7}